## Bond lengths and angles, computed (isolated molecules, atoms numbered as in the SMILES, hydrogens last)

### C1C[C@@H]2[C@@H]3CCNC[C@H]3CS[C@H]2C1

{"bond": "C1-C2", "length_angstrom": 1.542}
{"bond": "C2-C3", "length_angstrom": 1.531}
{"bond": "C3-C4", "length_angstrom": 1.542}
{"bond": "C4-C5", "length_angstrom": 1.527}
{"bond": "C5-C6", "length_angstrom": 1.529}
{"bond": "C6-N7", "length_angstrom": 1.459}
{"bond": "N7-C8", "length_angstrom": 1.458}
{"bond": "C8-C9", "length_angstrom": 1.529}
{"bond": "C9-C10", "length_angstrom": 1.519}
{"bond": "C10-S11", "length_angstrom": 1.823}
{"bond": "S11-C12", "length_angstrom": 1.811}
{"bond": "C12-C13", "length_angstrom": 1.529}
{"bond": "C13-C1", "length_angstrom": 1.549}
{"bond": "C12-C3", "length_angstrom": 1.526}
{"bond": "C9-C4", "length_angstrom": 1.535}

{"angle": "C2-C1-C13", "value_degrees": 105.9}
{"angle": "C1-C2-C3", "value_degrees": 104.4}
{"angle": "C2-C3-C4", "value_degrees": 118.2}
{"angle": "C2-C3-C12", "value_degrees": 101.7}
{"angle": "C4-C3-C12", "value_degrees": 114.5}
{"angle": "C3-C4-C5", "value_degrees": 116.3}
{"angle": "C3-C4-C9", "value_degrees": 111.8}
{"angle": "C5-C4-C9", "value_degrees": 108.3}
{"angle": "C4-C5-C6", "value_degrees": 109.5}
{"angle": "C5-C6-N7", "value_degrees": 114.5}
{"angle": "C6-N7-C8", "value_degrees": 112.1}
{"angle": "N7-C8-C9", "value_degrees": 113.5}
{"angle": "C8-C9-C10", "value_degrees": 112.3}
{"angle": "C8-C9-C4", "value_degrees": 109.2}

### C1C[C@@H]2SC[C@@H]3COC[C@@H]3[C@@H]2CN1

{"bond": "C1-C2", "length_angstrom": 1.527}
{"bond": "C2-C3", "length_angstrom": 1.527}
{"bond": "C3-S4", "length_angstrom": 1.819}
{"bond": "S4-C5", "length_angstrom": 1.803}
{"bond": "C5-C6", "length_angstrom": 1.520}
{"bond": "C6-C7", "length_angstrom": 1.527}
{"bond": "C7-O8", "length_angstrom": 1.430}
{"bond": "O8-C9", "length_angstrom": 1.426}
{"bond": "C9-C10", "length_angstrom": 1.521}
{"bond": "C10-C11", "length_angstrom": 1.540}
{"bond": "C11-C12", "length_angstrom": 1.536}
{"bond": "C12-N13", "length_angstrom": 1.460}
{"bond": "N13-C1", "length_angstrom": 1.458}
{"bond": "C11-C3", "length_angstrom": 1.533}
{"bond": "C10-C6", "length_angstrom": 1.537}

{"angle": "C2-C1-N13", "value_degrees": 113.4}
{"angle": "C1-C2-C3", "value_degrees": 111.6}
{"angle": "C2-C3-S4", "value_degrees": 109.1}
{"angle": "C2-C3-C11", "value_degrees": 110.8}
{"angle": "S4-C3-C11", "value_degrees": 111.4}
{"angle": "C3-S4-C5", "value_degrees": 96.8}
{"angle": "S4-C5-C6", "value_degrees": 113.9}
{"angle": "C5-C6-C7", "value_degrees": 116.2}
{"angle": "C5-C6-C10", "value_degrees": 116.6}
{"angle": "C7-C6-C10", "value_degrees": 102.7}
{"angle": "C6-C7-O8", "value_degrees": 106.2}
{"angle": "C7-O8-C9", "value_degrees": 109.1}
{"angle": "O8-C9-C10", "value_degrees": 105.6}
{"angle": "C9-C10-C11", "value_degrees": 113.4}

### C1C[C@@H]2SC[C@@H]3COC[C@@H]3[C@H]2CN1

{"bond": "C1-C2", "length_angstrom": 1.520}
{"bond": "C2-C3", "length_angstrom": 1.525}
{"bond": "C3-S4", "length_angstrom": 1.808}
{"bond": "S4-C5", "length_angstrom": 1.803}
{"bond": "C5-C6", "length_angstrom": 1.520}
{"bond": "C6-C7", "length_angstrom": 1.528}
{"bond": "C7-O8", "length_angstrom": 1.429}
{"bond": "O8-C9", "length_angstrom": 1.424}
{"bond": "C9-C10", "length_angstrom": 1.524}
{"bond": "C10-C11", "length_angstrom": 1.532}
{"bond": "C11-C12", "length_angstrom": 1.528}
{"bond": "C12-N13", "length_angstrom": 1.455}
{"bond": "N13-C1", "length_angstrom": 1.456}
{"bond": "C11-C3", "length_angstrom": 1.529}
{"bond": "C10-C6", "length_angstrom": 1.537}

{"angle": "C2-C1-N13", "value_degrees": 109.0}
{"angle": "C1-C2-C3", "value_degrees": 110.5}
{"angle": "C2-C3-S4", "value_degrees": 108.3}
{"angle": "C2-C3-C11", "value_degrees": 111.1}
{"angle": "S4-C3-C11", "value_degrees": 112.0}
{"angle": "C3-S4-C5", "value_degrees": 97.0}
{"angle": "S4-C5-C6", "value_degrees": 113.7}
{"angle": "C5-C6-C7", "value_degrees": 115.2}
{"angle": "C5-C6-C10", "value_degrees": 116.7}
{"angle": "C7-C6-C10", "value_degrees": 102.4}
{"angle": "C6-C7-O8", "value_degrees": 106.5}
{"angle": "C7-O8-C9", "value_degrees": 108.8}
{"angle": "O8-C9-C10", "value_degrees": 105.4}
{"angle": "C9-C10-C11", "value_degrees": 111.5}

### C1C[C@@H]2SCC[C@@H]2[C@@H](SC[C@@]23CCCS[C@H]2CCOOC3)C1

{"bond": "C1-C2", "length_angstrom": 1.521}
{"bond": "C2-C3", "length_angstrom": 1.524}
{"bond": "C3-S4", "length_angstrom": 1.832}
{"bond": "S4-C5", "length_angstrom": 1.825}
{"bond": "C5-C6", "length_angstrom": 1.529}
{"bond": "C6-C7", "length_angstrom": 1.527}
{"bond": "C7-C8", "length_angstrom": 1.533}
{"bond": "C8-S9", "length_angstrom": 1.818}
{"bond": "S9-C10", "length_angstrom": 1.817}
{"bond": "C10-C11", "length_angstrom": 1.533}
{"bond": "C11-C12", "length_angstrom": 1.550}
{"bond": "C12-C13", "length_angstrom": 1.522}
{"bond": "C13-C14", "length_angstrom": 1.528}
{"bond": "C14-S15", "length_angstrom": 1.825}
{"bond": "S15-C16", "length_angstrom": 1.816}
{"bond": "C16-C17", "length_angstrom": 1.530}
{"bond": "C17-C18", "length_angstrom": 1.533}
{"bond": "C18-O19", "length_angstrom": 1.415}
{"bond": "O19-O20", "length_angstrom": 1.453}
{"bond": "O20-C21", "length_angstrom": 1.420}
{"bond": "C8-C22", "length_angstrom": 1.525}
{"bond": "C22-C1", "length_angstrom": 1.524}
{"bond": "C7-C3", "length_angstrom": 1.534}
{"bond": "C16-C11", "length_angstrom": 1.552}
{"bond": "C21-C11", "length_angstrom": 1.528}

{"angle": "C2-C1-C22", "value_degrees": 110.1}
{"angle": "C1-C2-C3", "value_degrees": 112.5}
{"angle": "C2-C3-S4", "value_degrees": 112.1}
{"angle": "C2-C3-C7", "value_degrees": 115.1}
{"angle": "S4-C3-C7", "value_degrees": 105.1}
{"angle": "C3-S4-C5", "value_degrees": 94.1}
{"angle": "S4-C5-C6", "value_degrees": 106.2}
{"angle": "C5-C6-C7", "value_degrees": 107.1}
{"angle": "C6-C7-C8", "value_degrees": 112.7}
{"angle": "C6-C7-C3", "value_degrees": 104.3}
{"angle": "C8-C7-C3", "value_degrees": 112.0}
{"angle": "C7-C8-S9", "value_degrees": 107.8}
{"angle": "C7-C8-C22", "value_degrees": 111.8}
{"angle": "S9-C8-C22", "value_degrees": 111.9}